Calculated positions (Å), a relaxed molecule. Atoms in the order of the SMILES, hydrogens last

# C[C@@H](C[C@@H]1CO1)OC(=O)C[Si](C)(C)C

C1: at (1.230, -1.108, -3.232)
C2: at (0.913, -0.099, -2.150)
C3: at (0.348, 1.193, -2.707)
C4: at (0.020, 2.181, -1.627)
C5: at (0.350, 3.597, -1.749)
O6: at (1.150, 2.731, -0.938)
O7: at (-0.102, -0.625, -1.264)
C8: at (0.332, -1.472, -0.305)
O9: at (1.484, -1.819, -0.200)
C10: at (-0.766, -1.857, 0.624)
Si11: at (-0.680, -0.859, 2.236)
C12: at (-0.698, 0.961, 1.834)
C13: at (0.883, -1.319, 3.136)
C14: at (-2.184, -1.310, 3.244)
H15: at (1.619, -2.024, -2.796)
H16: at (0.333, -1.335, -3.808)
H17: at (1.981, -0.700, -3.909)
H18: at (1.799, 0.110, -1.551)
H19: at (-0.551, 0.976, -3.288)
H20: at (1.089, 1.628, -3.381)
H21: at (-0.793, 1.906, -0.966)
H22: at (-0.224, 4.333, -1.201)
H23: at (0.835, 3.947, -2.653)
H24: at (-1.737, -1.708, 0.154)
H25: at (-0.644, -2.909, 0.884)
H26: at (-0.678, 1.553, 2.750)
H27: at (-1.602, 1.232, 1.285)
H28: at (0.164, 1.256, 1.232)
H29: at (1.752, -1.170, 2.497)
H30: at (1.008, -0.715, 4.036)
H31: at (0.867, -2.368, 3.434)
H32: at (-3.106, -1.053, 2.720)
H33: at (-2.210, -2.378, 3.463)
H34: at (-2.184, -0.777, 4.196)

Bonds of each atom but hydrogen, with their lengths:
C1: C2 1.513, H15 1.086, H16 1.090, H17 1.090
C2: C1 1.513, C3 1.516, O7 1.446, H18 1.090
C3: C2 1.516, C4 1.500, H19 1.092, H20 1.092
C4: C3 1.500, C5 1.459, O6 1.433, H21 1.083
C5: C4 1.459, O6 1.431, H22 1.082, H23 1.084
O6: C4 1.433, C5 1.431
O7: C2 1.446, C8 1.351
C8: O7 1.351, O9 1.208, C10 1.489
O9: C8 1.208
C10: C8 1.489, Si11 1.898, H24 1.089, H25 1.090
Si11: C10 1.898, C12 1.864, C13 1.861, C14 1.866
C12: Si11 1.864, H26 1.091, H27 1.092, H28 1.092
C13: Si11 1.861, H29 1.089, H30 1.091, H31 1.091
C14: Si11 1.866, H32 1.091, H33 1.091, H34 1.091

Angles: C1–C2–C3 113°, C1–C2–O7 110°, C3–C2–O7 106°, C2–C3–C4 112°, C3–C4–C5 122°, C3–C4–O6 115°, C5–C4–O6 59°, C4–C5–O6 59°, C4–O6–C5 61°, C2–O7–C8 116°, O7–C8–O9 123°, O7–C8–C10 112°, O9–C8–C10 125°, C8–C10–Si11 111°, C10–Si11–C12 109°, C10–Si11–C13 109°, C10–Si11–C14 107°, C12–Si11–C13 111°, C12–Si11–C14 110°, C13–Si11–C14 111°